Molecules relaxed and distorted, computed positions (Å). Atoms in the order of the SMILES, hydrogens last

## Cc1ccc(-c2ccc(-c3ccco3)cc2)cc1

Relaxed:
| atom | x (Å) | y (Å) | z (Å) |
| --- | --- | --- | --- |
| C1 | 0.813 | 5.852 | -1.218 |
| C2 | 0.597 | 4.399 | -0.908 |
| C3 | -0.485 | 3.698 | -1.437 |
| C4 | -0.672 | 2.349 | -1.160 |
| C5 | 0.218 | 1.656 | -0.338 |
| C6 | 0.021 | 0.223 | -0.036 |
| C7 | -0.468 | -0.657 | -1.007 |
| C8 | -0.647 | -2.002 | -0.727 |
| C9 | -0.344 | -2.514 | 0.539 |
| C10 | -0.532 | -3.928 | 0.824 |
| C11 | -1.008 | -4.974 | 0.090 |
| C12 | -0.938 | -6.126 | 0.932 |
| C13 | -0.429 | -5.698 | 2.111 |
| O14 | -0.174 | -4.364 | 2.066 |
| C15 | 0.141 | -1.640 | 1.513 |
| C16 | 0.319 | -0.294 | 1.227 |
| C17 | 1.303 | 2.358 | 0.194 |
| C18 | 1.486 | 3.705 | -0.086 |
| H19 | 1.121 | 6.399 | -0.329 |
| H20 | -0.096 | 6.311 | -1.605 |
| H21 | 1.595 | 5.979 | -1.969 |
| H22 | -1.198 | 4.216 | -2.066 |
| H23 | -1.536 | 1.837 | -1.564 |
| H24 | -0.684 | -0.288 | -2.000 |
| H25 | -1.013 | -2.663 | -1.501 |
| H26 | -1.366 | -4.931 | -0.924 |
| H27 | -1.230 | -7.133 | 0.691 |
| H28 | -0.196 | -6.188 | 3.037 |
| H29 | 0.370 | -2.017 | 2.499 |
| H30 | 0.676 | 0.371 | 2.002 |
| H31 | 2.019 | 1.841 | 0.817 |
| H32 | 2.337 | 4.226 | 0.334 |

43.9 kJ/mol higher:
| atom | x (Å) | y (Å) | z (Å) |
| --- | --- | --- | --- |
| C1 | 0.836 | 5.851 | -1.202 |
| C2 | 0.589 | 4.437 | -0.893 |
| C3 | -0.510 | 3.686 | -1.428 |
| C4 | -0.708 | 2.369 | -1.162 |
| C5 | 0.247 | 1.651 | -0.350 |
| C6 | 0.022 | 0.225 | -0.073 |
| C7 | -0.495 | -0.666 | -1.001 |
| C8 | -0.623 | -2.014 | -0.719 |
| C9 | -0.354 | -2.518 | 0.522 |
| C10 | -0.507 | -3.922 | 0.807 |
| C11 | -1.041 | -4.953 | 0.120 |
| C12 | -0.920 | -6.135 | 0.911 |
| C13 | -0.454 | -5.690 | 2.103 |
| O14 | -0.165 | -4.344 | 2.056 |
| C15 | 0.162 | -1.638 | 1.521 |
| C16 | 0.315 | -0.329 | 1.228 |
| C17 | 1.333 | 2.360 | 0.185 |
| C18 | 1.467 | 3.718 | -0.109 |
| H19 | 1.122 | 6.396 | -0.322 |
| H20 | -0.125 | 6.318 | -1.586 |
| H21 | 1.584 | 5.983 | -1.994 |
| H22 | -1.231 | 4.211 | -2.049 |
| H23 | -1.553 | 1.826 | -1.564 |
| H24 | -0.682 | -0.289 | -2.015 |
| H25 | -1.000 | -2.679 | -1.493 |
| H26 | -1.376 | -4.926 | -0.904 |
| H27 | -1.233 | -7.121 | 0.704 |
| H28 | -0.189 | -6.234 | 3.040 |
| H29 | 0.366 | -2.031 | 2.477 |
| H30 | 0.694 | 0.383 | 1.991 |
| H31 | 2.024 | 1.823 | 0.817 |
| H32 | 2.327 | 4.245 | 0.333 |

## C#CCCC(=O)[C@H](O)Oc1ccccc1

Relaxed:
| atom | x (Å) | y (Å) | z (Å) |
| --- | --- | --- | --- |
| C1 | 2.016 | 1.875 | 2.904 |
| C2 | 1.913 | 0.775 | 2.422 |
| C3 | 1.719 | -0.559 | 1.857 |
| C4 | 0.499 | -1.264 | 2.455 |
| C5 | -0.799 | -0.519 | 2.283 |
| O6 | -1.680 | -0.539 | 3.111 |
| C7 | -1.044 | 0.233 | 0.969 |
| O8 | -2.299 | 0.801 | 0.968 |
| O9 | -0.871 | -0.760 | -0.024 |
| C10 | -0.644 | -0.320 | -1.305 |
| C11 | -0.083 | -1.252 | -2.174 |
| C12 | 0.184 | -0.892 | -3.487 |
| C13 | -0.103 | 0.394 | -3.936 |
| C14 | -0.667 | 1.312 | -3.061 |
| C15 | -0.949 | 0.964 | -1.742 |
| H16 | 2.122 | 2.843 | 3.326 |
| H17 | 1.617 | -0.485 | 0.774 |
| H18 | 2.604 | -1.165 | 2.047 |
| H19 | 0.632 | -1.441 | 3.521 |
| H20 | 0.369 | -2.228 | 1.963 |
| H21 | -0.297 | 1.017 | 0.821 |
| H22 | -2.770 | 0.417 | 1.720 |
| H23 | 0.136 | -2.244 | -1.807 |
| H24 | 0.620 | -1.617 | -4.160 |
| H25 | 0.106 | 0.673 | -4.958 |
| H26 | -0.906 | 2.309 | -3.403 |
| H27 | -1.426 | 1.673 | -1.082 |

37.1 kJ/mol higher:
| atom | x (Å) | y (Å) | z (Å) |
| --- | --- | --- | --- |
| C1 | 2.016 | 1.875 | 2.904 |
| C2 | 1.913 | 0.775 | 2.422 |
| C3 | 1.719 | -0.559 | 1.857 |
| C4 | 0.499 | -1.264 | 2.455 |
| C5 | -0.799 | -0.519 | 2.283 |
| O6 | -1.680 | -0.539 | 3.111 |
| C7 | -1.044 | 0.233 | 0.969 |
| O8 | -2.299 | 0.801 | 0.968 |
| O9 | -0.871 | -0.760 | -0.024 |
| C10 | -0.644 | -0.320 | -1.305 |
| C11 | -0.083 | -1.252 | -2.174 |
| C12 | 0.184 | -0.892 | -3.487 |
| C13 | -0.124 | 0.367 | -3.835 |
| C14 | -0.667 | 1.312 | -3.061 |
| C15 | -0.949 | 0.964 | -1.742 |
| H16 | 2.122 | 2.843 | 3.326 |
| H17 | 1.617 | -0.485 | 0.774 |
| H18 | 2.604 | -1.165 | 2.047 |
| H19 | 0.632 | -1.441 | 3.521 |
| H20 | 0.369 | -2.228 | 1.963 |
| H21 | -0.297 | 1.017 | 0.821 |
| H22 | -2.770 | 0.417 | 1.720 |
| H23 | 0.136 | -2.244 | -1.807 |
| H24 | 0.620 | -1.617 | -4.160 |
| H25 | 0.106 | 0.673 | -4.958 |
| H26 | -0.906 | 2.309 | -3.403 |
| H27 | -1.426 | 1.673 | -1.082 |

## FC(F)(F)O[SiH2]OCBr

Relaxed:
| atom | x (Å) | y (Å) | z (Å) |
| --- | --- | --- | --- |
| F1 | 1.139 | 1.673 | -2.062 |
| C2 | 1.460 | 0.797 | -1.110 |
| F3 | 1.217 | 1.391 | 0.068 |
| F4 | 2.760 | 0.567 | -1.187 |
| O5 | 0.787 | -0.345 | -1.234 |
| Si6 | -0.819 | -0.603 | -0.873 |
| O7 | -0.967 | -1.211 | 0.632 |
| C8 | -0.629 | -0.622 | 1.836 |
| Br9 | -1.749 | 0.930 | 2.247 |
| H10 | -1.248 | -1.671 | -1.765 |
| H11 | -1.528 | 0.668 | -1.032 |
| H12 | 0.389 | -0.248 | 1.847 |
| H13 | -0.810 | -1.328 | 2.636 |

67.9 kJ/mol higher:
| atom | x (Å) | y (Å) | z (Å) |
| --- | --- | --- | --- |
| F1 | 1.139 | 1.673 | -2.062 |
| C2 | 1.460 | 0.797 | -1.110 |
| F3 | 1.246 | 1.320 | -0.073 |
| F4 | 2.760 | 0.567 | -1.187 |
| O5 | 0.787 | -0.345 | -1.234 |
| Si6 | -0.819 | -0.603 | -0.873 |
| O7 | -0.967 | -1.211 | 0.632 |
| C8 | -0.629 | -0.622 | 1.836 |
| Br9 | -1.749 | 0.930 | 2.247 |
| H10 | -1.248 | -1.671 | -1.765 |
| H11 | -1.528 | 0.668 | -1.032 |
| H12 | 0.389 | -0.248 | 1.847 |
| H13 | -0.810 | -1.328 | 2.636 |